Calculated isomers (isolated molecules, 298.15 K):

**C11H11NO3 (±0.2 kcal/mol)**

{"isomer": "NC(=O)/C=C/c1cccc(CC(=O)O)c1", "delta_h_relative_to_the_lowest_isomer_listed_kcal_per_mol": 0.0}
{"isomer": "NC(=O)/C=C\\c1cccc(CC(=O)O)c1", "delta_h_relative_to_the_lowest_isomer_listed_kcal_per_mol": 2.2}

**C8H10F3N (±0.5 kcal/mol)**

{"isomer": "N#CC1(C(F)(F)F)CCCCC1", "delta_h_relative_to_the_lowest_isomer_listed_kcal_per_mol": 0.0}
{"isomer": "CC(C)c1ccc(C(F)(F)F)[nH]1", "delta_h_relative_to_the_lowest_isomer_listed_kcal_per_mol": 3.3}
{"isomer": "C#CC1CCN(C(F)(F)F)CC1", "delta_h_relative_to_the_lowest_isomer_listed_kcal_per_mol": 39.6}

**C11H11NO (±0.2 kcal/mol)**

{"isomer": "CC#C/C=C/[C@H](O)c1ccncc1", "delta_h_relative_to_the_lowest_isomer_listed_kcal_per_mol": 0.7}
{"isomer": "CC#C/C=C\\[C@H](O)c1ccncc1", "delta_h_relative_to_the_lowest_isomer_listed_kcal_per_mol": 0.0}

**C15H11ClFN (±0.3 kcal/mol)**

{"isomer": "Fc1ccc(/C=C/C=N/c2ccc(Cl)cc2)cc1", "delta_h_relative_to_the_lowest_isomer_listed_kcal_per_mol": 0.0}
{"isomer": "Fc1ccc(/C=C/C=N\\c2ccc(Cl)cc2)cc1", "delta_h_relative_to_the_lowest_isomer_listed_kcal_per_mol": 2.4}
{"isomer": "Fc1ccc(/C=C\\C=N\\c2ccc(Cl)cc2)cc1", "delta_h_relative_to_the_lowest_isomer_listed_kcal_per_mol": 3.1}
{"isomer": "Fc1ccc(/C=C\\C=N/c2ccc(Cl)cc2)cc1", "delta_h_relative_to_the_lowest_isomer_listed_kcal_per_mol": 5.4}

**C14H10F2S (±0.7 kcal/mol)**

{"isomer": "C#Cc1cccc2cc(C(F)(F)SC)ccc12", "delta_h_relative_to_the_lowest_isomer_listed_kcal_per_mol": 17.5}
{"isomer": "Fc1ccc(CC(=S)c2ccc(F)cc2)cc1", "delta_h_relative_to_the_lowest_isomer_listed_kcal_per_mol": 0.0}

**C19H23N (±0.9 kcal/mol)**

{"isomer": "C(#CN1CC[C@H]2CCCCC[C@H]21)c1ccc2c(c1)CC2", "delta_h_relative_to_the_lowest_isomer_listed_kcal_per_mol": 77.9}
{"isomer": "C[C@H]1CCCc2cc(CCCc3ccccc3)ncc21", "delta_h_relative_to_the_lowest_isomer_listed_kcal_per_mol": 0.0}

**C5H7F3N4O (±0.6 kcal/mol)**

{"isomer": "CN(C)c1nnc(NC(F)(F)F)o1", "delta_h_relative_to_the_lowest_isomer_listed_kcal_per_mol": 0.0}
{"isomer": "COc1n[nH]c(C(F)(F)F)c1NN", "delta_h_relative_to_the_lowest_isomer_listed_kcal_per_mol": 26.2}

**C9H13BO2 (±0.2 kcal/mol)**

{"isomer": "CC#C[C@H]1C=CCC[C@H]1B(O)O", "delta_h_relative_to_the_lowest_isomer_listed_kcal_per_mol": 0.2}
{"isomer": "CC#C[C@H]1C=CCC[C@@H]1B(O)O", "delta_h_relative_to_the_lowest_isomer_listed_kcal_per_mol": 0.0}